Conformers, calculated (gas phase, atoms numbered as in the SMILES, hydrogens last, from a machine-learned potential, ±0.1 kcal/mol):

CC(C)(C)O/N=C(\Oc1ccnnc1)c1cnccn1:

conformer: shape | ΔE (kcal/mol)
1: C1-C2-O5-N6 -180°; C2-O5-N6-C7 173°; N6-C7-O8-C9 -60°; C7-O8-C9-C10 167°; N6-C7-C15-C16 -19° | 0.00
2: C1-C2-O5-N6 -60°; C2-O5-N6-C7 -176°; N6-C7-O8-C9 65°; C7-O8-C9-C10 12°; N6-C7-C15-C16 22° | 0.05
3: C1-C2-O5-N6 -62°; C2-O5-N6-C7 179°; N6-C7-O8-C9 -64°; C7-O8-C9-C10 -12°; N6-C7-C15-C16 175° | 1.32
4: C1-C2-O5-N6 -61°; C2-O5-N6-C7 176°; N6-C7-O8-C9 -59°; C7-O8-C9-C10 167°; N6-C7-C15-C16 173° | 1.37

COc1ncccc1/C=N/O:

1: C1-O2-C3-N4 0°; C7-C8-C9-N10 0°; C9-N10-O11-H19 -180° | 0.00
2: C1-O2-C3-N4 0°; C7-C8-C9-N10 180°; C9-N10-O11-H19 -180° | 3.02
3: C1-O2-C3-N4 -1°; C7-C8-C9-N10 1°; C9-N10-O11-H19 0° | 4.41

O=C(O)[C@H]1CC[C@H](CF)C1=O:

1: O1-C2-O3-H12 -171°; O1-C2-C4-C5 23°; C6-C7-C8-F9 -57°; hydrogen bond O3-H···O11 1.85 Å | 0.00
2: O1-C2-O3-H12 -3°; O1-C2-C4-C5 -33°; C6-C7-C8-F9 -55° | 0.52
3: O1-C2-O3-H12 -171°; O1-C2-C4-C5 21°; C6-C7-C8-F9 64°; hydrogen bond O3-H···O11 1.87 Å | 0.89
4: O1-C2-O3-H12 2°; O1-C2-C4-C5 125°; C6-C7-C8-F9 -54° | 1.39
5: O1-C2-O3-H12 -171°; O1-C2-C4-C5 14°; C6-C7-C8-F9 -56°; hydrogen bond O3-H···O11 1.95 Å | 1.68

O=C(O)[C@H]1CC[C@@H](CF)C1=O:

1: O1-C2-O3-H12 -171°; O1-C2-C4-C5 27°; C6-C7-C8-F9 54°; hydrogen bond O3-H···O11 1.83 Å | 0.00
2: O1-C2-O3-H12 -2°; O1-C2-C4-C5 -34°; C6-C7-C8-F9 -66° | 0.38
3: O1-C2-O3-H12 0°; O1-C2-C4-C5 -80°; C6-C7-C8-F9 -66° | 0.44
4: O1-C2-O3-H12 1°; O1-C2-C4-C5 118°; C6-C7-C8-F9 -65° | 1.02
5: O1-C2-O3-H12 2°; O1-C2-C4-C5 128°; C6-C7-C8-F9 52° | 1.45

NCOc1cc(O)ccc1C(=O)Oc1conc1Cl:

1: H20-N1-C2-O3 -61°; N1-C2-O3-C4 -178°; C2-O3-C4-C5 -2°; C5-C6-O7-H25 -180°; C9-C10-C11-O12 -16° | 0.00
2: H20-N1-C2-O3 60°; N1-C2-O3-C4 180°; C2-O3-C4-C5 1°; C5-C6-O7-H25 180°; C9-C10-C11-O12 176° | 0.39
3: H20-N1-C2-O3 -62°; N1-C2-O3-C4 -151°; C2-O3-C4-C5 -105°; C5-C6-O7-H25 -1°; C9-C10-C11-O12 170° | 1.09
4: H20-N1-C2-O3 -61°; N1-C2-O3-C4 -153°; C2-O3-C4-C5 -105°; C5-C6-O7-H25 -180°; C9-C10-C11-O12 173° | 1.18
5: H20-N1-C2-O3 -70°; N1-C2-O3-C4 -76°; C2-O3-C4-C5 9°; C5-C6-O7-H25 1°; C9-C10-C11-O12 -10° | 3.57

CP(C)/C=C/C(=O)O:

1: C1-P2-C4-C5 -84°; C4-C5-C6-O7 2°; C5-C6-O8-H17 -180° | 0.00
2: C1-P2-C4-C5 -177°; C4-C5-C6-O7 178°; C5-C6-O8-H17 -180° | 0.38
3: C1-P2-C4-C5 50°; C4-C5-C6-O7 0°; C5-C6-O8-H17 -180° | 2.25
4: C1-P2-C4-C5 -130°; C4-C5-C6-O7 0°; C5-C6-O8-H17 0° | 4.40